Computed geometry (gas phase, Å, at the energy minimum)

C=CN1CC[C@@H]2CCN(C(C)(C)C)C[C@@H]2[C@@H]1B(O)O, C14H27BN2O2:

Rotational constants (GHz): 0.600, 0.271, 0.219

46
C=CN1CC[C@@H]2CCN(C(C)(C)C)C[C@@H]2[C@@H]1B(O)O C14H27BN2O2
C 3.8104 -1.0192 2.7792
C 3.2800 -1.6625 1.7321
N 2.0292 -1.4571 1.1374
C 1.3637 -2.7449 0.9128
C 0.0666 -2.5879 0.1508
C -0.8695 -1.6498 0.9033
C -2.2034 -1.4508 0.1938
C -2.0702 -0.6006 -1.0609
N -1.4885 0.6949 -0.7281
C -1.5523 1.6967 -1.8215
C -1.0611 3.0443 -1.2894
C -3.0114 1.8815 -2.2411
C -0.7220 1.3069 -3.0498
C -0.1461 0.4997 -0.1873
C -0.1923 -0.2968 1.1193
C 1.1919 -0.4469 1.7948
B 1.8966 0.9771 1.7638
O 1.5089 1.9008 2.6857
O 2.7864 1.3385 0.7986
H 3.2883 -0.2593 3.3418
H 4.8184 -1.2549 3.0826
H 3.8513 -2.4446 1.2450
H 2.0595 -3.3865 0.3710
H 1.1566 -3.2267 1.8804
H -0.4015 -3.5680 0.0368
H 0.2773 -2.2117 -0.8512
H -1.0559 -2.0970 1.8862
H -2.6345 -2.4201 -0.0691
H -2.8998 -0.9496 0.8691
H -3.0604 -0.4538 -1.4828
H -1.4722 -1.1374 -1.8151
H -1.2863 3.8236 -2.0169
H 0.0144 3.0625 -1.1226
H -1.5654 3.2838 -0.3535
H -3.0930 2.7540 -2.8882
H -3.6381 2.0391 -1.3633
H -3.3962 1.0299 -2.7991
H 0.3363 1.2201 -2.8041
H -0.8213 2.0699 -3.8225
H -1.0579 0.3602 -3.4731
H 0.2854 1.4755 0.0156
H 0.5213 -0.0008 -0.9068
H -0.8044 0.2884 1.8108
H 1.0056 -0.7470 2.8387
H 1.9448 2.7448 2.5474
H 3.0106 0.5817 0.2497

C=CN1CC[C@@H]2CCN(C(C)(C)C)C[C@H]2[C@@H]1B(O)O, C14H27BN2O2:

Rotational constants (GHz): 0.625, 0.250, 0.199

46
C=CN1CC[C@@H]2CCN(C(C)(C)C)C[C@H]2[C@@H]1B(O)O C14H27BN2O2
C 0.3972 -4.4170 1.8933
C -0.7369 -4.0874 1.2629
N -1.0392 -2.8862 0.6148
C -2.3982 -2.4430 0.9381
C -2.8103 -1.2409 0.1166
C -1.8144 -0.1167 0.3277
C -2.1549 1.1485 -0.4411
C -1.0784 2.2084 -0.2620
N 0.2174 1.6954 -0.6932
C 1.2846 2.7212 -0.7969
C 2.5273 2.0800 -1.4175
C 0.8219 3.8248 -1.7495
C 1.6580 3.3442 0.5526
C 0.5778 0.5458 0.1306
C -0.4227 -0.5881 -0.0700
C 0.0075 -1.8583 0.6899
B 1.3146 -2.4137 -0.0287
O 2.5476 -2.0275 0.4044
O 1.2173 -3.1886 -1.1421
H 0.5045 -5.4168 2.2842
H 1.2259 -3.7381 2.0282
H -1.5426 -4.8103 1.2036
H -2.4650 -2.1874 2.0059
H -3.0676 -3.2858 0.7624
H -3.8151 -0.9302 0.4107
H -2.8417 -1.5075 -0.9435
H -1.7893 0.1253 1.3997
H -3.1165 1.5454 -0.1062
H -2.2455 0.9121 -1.5048
H -1.3384 3.0806 -0.8549
H -1.0601 2.5197 0.7967
H 3.2430 2.8587 -1.6797
H 2.2554 1.5365 -2.3223
H 3.0301 1.3961 -0.7366
H 0.0545 4.4596 -1.3112
H 1.6674 4.4655 -1.9973
H 0.4343 3.3885 -2.6701
H 2.0369 2.5932 1.2455
H 0.8023 3.8388 1.0125
H 2.4391 4.0920 0.4132
H 0.5992 0.8014 1.2047
H 1.5737 0.2077 -0.1363
H -0.4488 -0.8171 -1.1426
H 0.2050 -1.5890 1.7400
H 3.2419 -2.3936 -0.1488
H 0.3010 -3.4460 -1.2827

C=CN1CCC[C@@H](/C=C/[C@H]2CC[C@H](CO)CS[C@H]2[Si](C)(C)C)C1, C19H35NOSSi:

Rotational constants (GHz): 0.261, 0.135, 0.103

58
C=CN1CCC[C@@H](/C=C/[C@H]2CC[C@H](CO)CS[C@H]2[Si](C)(C)C)C1 C19H35NOSSi
C 3.5083 -2.1204 2.6581
C 3.2878 -1.1596 3.5687
N 2.5037 -0.0259 3.4451
C 1.8922 0.4735 4.6672
C 0.6053 -0.2764 4.9985
C -0.3510 -0.2287 3.8105
C 0.3264 -0.7284 2.5270
C -0.6282 -0.6742 1.3728
C -0.4317 -0.0380 0.2165
C -1.4275 -0.0085 -0.9072
C -2.1953 1.3294 -0.9451
C -1.3395 2.6022 -1.0031
C -1.0621 3.1642 -2.3998
C -2.2485 3.9487 -2.9346
O -2.4403 5.0928 -2.1145
C -0.6859 2.1145 -3.4452
S 0.4279 0.8063 -2.8812
C -0.7724 -0.3946 -2.2449
Si 0.0481 -2.1105 -2.2828
C 1.7162 -2.1017 -1.4418
C 0.2504 -2.5908 -4.0755
C -1.0890 -3.3256 -1.4310
C 1.6118 0.0689 2.3040
H 3.0261 -2.1465 1.6925
H 4.2248 -2.8944 2.8813
H 3.8019 -1.2107 4.5218
H 2.6174 0.3926 5.4766
H 1.6717 1.5346 4.5223
H 0.1379 0.1570 5.8846
H 0.8520 -1.3158 5.2307
H -1.2454 -0.8210 4.0126
H -0.6816 0.8025 3.6474
H 0.6112 -1.7749 2.6909
H -1.5678 -1.2041 1.5212
H 0.4989 0.4905 0.0399
H -2.1760 -0.7822 -0.7012
H -2.9032 1.3040 -1.7803
H -2.8003 1.3627 -0.0370
H -0.3878 2.4204 -0.5054
H -1.8317 3.3928 -0.4367
H -0.2332 3.8707 -2.3099
H -3.1429 3.3149 -2.9290
H -2.0541 4.2470 -3.9700
H -3.2032 5.5736 -2.4375
H -0.1925 2.5947 -4.2909
H -1.5784 1.6188 -3.8358
H -1.5608 -0.4522 -3.0070
H 2.2379 -3.0416 -1.6322
H 1.6083 -1.9875 -0.3633
H 2.3457 -1.2898 -1.8093
H 0.8947 -1.8823 -4.5962
H 0.6970 -3.5828 -4.1604
H -0.7112 -2.6129 -4.5910
H -1.1900 -3.0997 -0.3690
H -0.6905 -4.3379 -1.5208
H -2.0849 -3.3220 -1.8775
H 2.1437 -0.2602 1.4127
H 1.3598 1.1244 2.1643